# Computed conformers (gas phase, atoms numbered as in the SMILES, hydrogens last, from a machine-learned potential, ±0.4 kJ/mol)

## C#Cn1nc2c([N+](=O)[O-])cc(CO)c(C(C)=O)c2c1OC(F)(F)F

conformer: shape | energy above the lowest (kJ/mol)
- 1: C5-C6-N7-O8 165°; C10-C11-C12-O13 98°; C11-C12-O13-H29 69°; C11-C14-C15-C16 -128°; C18-C19-O20-C21 86°; hydrogen bond O13-H···O17 2.05 Å | 0.0
- 2: C5-C6-N7-O8 16°; C10-C11-C12-O13 -96°; C11-C12-O13-H29 -66°; C11-C14-C15-C16 119°; C18-C19-O20-C21 115°; hydrogen bond O13-H···O17 2.09 Å | 13.7
- 3: C5-C6-N7-O8 -166°; C10-C11-C12-O13 -16°; C11-C12-O13-H29 178°; C11-C14-C15-C16 55°; C18-C19-O20-C21 85° | 18.2

## CC#CN(B(O)O)C(=O)O

- 1: C3-N4-B5-O6 0°; N4-B5-O6-H14 -180°; N4-B5-O7-H15 0°; C3-N4-C8-O9 -180°; N4-C8-O10-H16 -180°; hydrogen bond O7-H···O9 1.83 Å | 0.0
- 2: C3-N4-B5-O6 0°; N4-B5-O6-H14 -180°; N4-B5-O7-H15 0°; C3-N4-C8-O9 180°; N4-C8-O10-H16 0°; hydrogen bond O7-H···O9 1.82 Å | 0.2
- 3: C3-N4-B5-O6 180°; N4-B5-O6-H14 -180°; N4-B5-O7-H15 0°; C3-N4-C8-O9 0°; N4-C8-O10-H16 0°; hydrogen bond O10-H···O6 1.76 Å | 16.0
- 4: C3-N4-B5-O6 0°; N4-B5-O6-H14 0°; N4-B5-O7-H15 180°; C3-N4-C8-O9 0°; N4-C8-O10-H16 0°; hydrogen bond O10-H···O7 1.76 Å | 16.2
- 5: C3-N4-B5-O6 180°; N4-B5-O6-H14 0°; N4-B5-O7-H15 180°; C3-N4-C8-O9 0°; N4-C8-O10-H16 180° | 17.2

## CC(=O)NCOC(=O)/C=C\[SiH3]

- 1: C1-C2-N4-C5 -177°; C2-N4-C5-O6 92°; N4-C5-O6-C7 68°; C5-O6-C7-O8 -1°; O6-C7-C9-C10 -180° | 0.0
- 2: C1-C2-N4-C5 -176°; C2-N4-C5-O6 92°; N4-C5-O6-C7 69°; C5-O6-C7-O8 -1°; O6-C7-C9-C10 -179° | 0.0
- 3: C1-C2-N4-C5 -173°; C2-N4-C5-O6 86°; N4-C5-O6-C7 69°; C5-O6-C7-O8 2°; O6-C7-C9-C10 10° | 6.0
- 4: C1-C2-N4-C5 -175°; C2-N4-C5-O6 86°; N4-C5-O6-C7 68°; C5-O6-C7-O8 2°; O6-C7-C9-C10 10° | 6.1
- 5: C1-C2-N4-C5 -177°; C2-N4-C5-O6 87°; N4-C5-O6-C7 179°; C5-O6-C7-O8 -2°; O6-C7-C9-C10 178° | 11.6

## OCCCCCCC1CC1

- 1: H11-O1-C2-C3 180°; O1-C2-C3-C4 63°; C2-C3-C4-C5 178°; C3-C4-C5-C6 180°; C4-C5-C6-C7 -179° | 0.0
- 2: H11-O1-C2-C3 66°; O1-C2-C3-C4 -65°; C2-C3-C4-C5 -178°; C3-C4-C5-C6 180°; C4-C5-C6-C7 -179° | 0.3
- 3: H11-O1-C2-C3 179°; O1-C2-C3-C4 -64°; C2-C3-C4-C5 178°; C3-C4-C5-C6 -180°; C4-C5-C6-C7 65° | 2.1
- 4: H11-O1-C2-C3 -179°; O1-C2-C3-C4 -62°; C2-C3-C4-C5 -180°; C3-C4-C5-C6 -178°; C4-C5-C6-C7 -65° | 3.0
- 5: H11-O1-C2-C3 58°; O1-C2-C3-C4 -178°; C2-C3-C4-C5 -65°; C3-C4-C5-C6 -174°; C4-C5-C6-C7 180° | 3.1

## C=C=CCc1ccc(Cl)cc1

- 1: C2-C3-C4-C5 120°; C3-C4-C5-C6 124° | 0.0
- 2: C2-C3-C4-C5 1°; C3-C4-C5-C6 87° | 0.0
- 3: C2-C3-C4-C5 118°; C3-C4-C5-C6 98° | 0.5
- 4: C2-C3-C4-C5 -122°; C3-C4-C5-C6 -94° | 0.7

## C#CC[C@@H](Oc1ccoc1)c1nc2ncc(/C=N/O)cc2s1

- 1: C2-C3-C4-O5 66°; C3-C4-O5-C6 -166°; C4-O5-C6-C7 177°; C3-C4-C11-N12 94°; C15-C16-C17-N18 -180° | 0.0
- 2: C2-C3-C4-O5 -60°; C3-C4-O5-C6 -164°; C4-O5-C6-C7 178°; C3-C4-C11-N12 90°; C15-C16-C17-N18 -178° | 1.1
- 3: C2-C3-C4-O5 -59°; C3-C4-O5-C6 -164°; C4-O5-C6-C7 177°; C3-C4-C11-N12 91°; C15-C16-C17-N18 0° | 3.3
- 4: C2-C3-C4-O5 -179°; C3-C4-O5-C6 -171°; C4-O5-C6-C7 5°; C3-C4-C11-N12 108°; C15-C16-C17-N18 -180° | 5.7
- 5: C2-C3-C4-O5 -60°; C3-C4-O5-C6 -165°; C4-O5-C6-C7 -2°; C3-C4-C11-N12 87°; C15-C16-C17-N18 1° | 8.7